Conformers, computed (isolated molecules, atoms numbered as in the SMILES, hydrogens last, machine-learned potential, ±0.1 kcal/mol):

**CC(=O)N[C@H]1CCCC[C@@H]1CC(=O)c1cn(C)nn1**

| conformer | shape | relative energy (kcal/mol) |
| --- | --- | --- |
| 1 | C1-C2-N4-C5 180°; C2-N4-C5-C6 79°; C9-C10-C11-C12 90°; C10-C11-C12-O13 -104°; C11-C12-C14-C15 -180°; N4 on C5 equatorial; C11 on C10 equatorial; hydrogen bond N4-H···N19 2.19 Å | 0.00 |
| 2 | C1-C2-N4-C5 180°; C2-N4-C5-C6 82°; C9-C10-C11-C12 150°; C10-C11-C12-O13 3°; C11-C12-C14-C15 -179°; N4 on C5 equatorial; C11 on C10 equatorial; hydrogen bond N4-H···O13 2.09 Å | 1.02 |
| 3 | C1-C2-N4-C5 -176°; C2-N4-C5-C6 -66°; C9-C10-C11-C12 85°; C10-C11-C12-O13 -88°; C11-C12-C14-C15 -163°; N4 on C5 equatorial; C11 on C10 equatorial | 3.57 |
| 4 | C1-C2-N4-C5 177°; C2-N4-C5-C6 157°; C9-C10-C11-C12 72°; C10-C11-C12-O13 5°; C11-C12-C14-C15 -177°; N4 on C5 axial; C11 on C10 axial | 5.46 |
| 5 | C1-C2-N4-C5 177°; C2-N4-C5-C6 80°; C9-C10-C11-C12 59°; C10-C11-C12-O13 -104°; C11-C12-C14-C15 -177°; N4 on C5 axial; C11 on C10 axial | 5.64 |

**CC(=O)N[C@H]1CN1c1ccc(C)cc1**

| conformer | shape | relative energy (kcal/mol) |
| --- | --- | --- |
| 1 | C1-C2-N4-C5 179°; C2-N4-C5-C6 112°; C6-N7-C8-C9 54° | 0.00 |
| 2 | C1-C2-N4-C5 176°; C2-N4-C5-C6 -167°; C6-N7-C8-C9 -44° | 0.32 |
| 3 | C1-C2-N4-C5 7°; C2-N4-C5-C6 89°; C6-N7-C8-C9 54° | 1.89 |
| 4 | C1-C2-N4-C5 -4°; C2-N4-C5-C6 -144°; C6-N7-C8-C9 -120° | 1.96 |
| 5 | C1-C2-N4-C5 -12°; C2-N4-C5-C6 -177°; C6-N7-C8-C9 -140° | 2.05 |

**N#CN1CCNC1**

| conformer | shape | relative energy (kcal/mol) |
| --- | --- | --- |
| 1 | differs in other angles | 0.00 |
| 2 | differs in other angles | 2.43 |

**CC(C)[C@H]1[C@H](CCc2cnccn2)CC[C@H]2CCC[C@@H]21**

| conformer | shape | relative energy (kcal/mol) |
| --- | --- | --- |
| 1 | C1-C2-C4-C5 158°; C4-C5-C6-C7 175°; C5-C6-C7-C8 -57°; C6-C7-C8-C9 122°; C2 on C4 equatorial; C6 on C5 equatorial; C17 on C16 equatorial; C19 on C20 equatorial | 0.00 |
| 2 | C1-C2-C4-C5 156°; C4-C5-C6-C7 106°; C5-C6-C7-C8 65°; C6-C7-C8-C9 -111°; C2 on C4 equatorial; C6 on C5 equatorial; C17 on C16 equatorial; C19 on C20 equatorial | 0.53 |
| 3 | C1-C2-C4-C5 158°; C4-C5-C6-C7 -71°; C5-C6-C7-C8 69°; C6-C7-C8-C9 72°; C2 on C4 equatorial; C6 on C5 equatorial; C17 on C16 equatorial; C19 on C20 equatorial | 0.69 |
| 4 | C1-C2-C4-C5 -42°; C4-C5-C6-C7 179°; C5-C6-C7-C8 -57°; C6-C7-C8-C9 -73°; C2 on C4 equatorial; C6 on C5 equatorial; C17 on C16 equatorial; C19 on C20 equatorial | 0.74 |
| 5 | C1-C2-C4-C5 161°; C4-C5-C6-C7 -177°; C5-C6-C7-C8 -173°; C6-C7-C8-C9 98°; C2 on C4 equatorial; C6 on C5 equatorial; C17 on C16 equatorial; C19 on C20 equatorial | 0.90 |